Computed geometry (gas phase, Å, at the energy minimum)

48
C17H29NO
H -1.656 1.221 -0.626
H 2.100 -2.419 1.910
H 0.234 -4.232 2.758
H 1.792 -4.553 0.858
H -3.571 4.459 -0.651
H -2.869 1.648 1.595
H -0.760 -4.976 1.510
C -0.168 -4.095 1.752
C -0.881 2.264 1.067
H 2.090 -1.295 -3.459
C -1.759 3.323 -1.001
C -2.232 2.528 1.725
H -2.438 4.519 1.391
H 0.225 2.299 -2.178
C 0.994 -0.276 0.019
H -2.114 2.682 2.798
H 1.087 2.484 -0.667
C 2.103 0.377 -2.082
H 1.390 0.430 0.765
H -3.753 2.721 -0.478
C 1.930 -1.503 -0.055
H 0.848 -2.299 -1.722
C 0.789 0.448 -1.306
H -1.939 3.195 -2.072
H -0.433 1.374 1.508
O -0.245 -0.804 0.478
H 0.583 -3.916 -0.252
H -1.591 -2.786 0.781
C 1.886 -2.080 -1.463
C 0.972 -3.842 0.765
H -1.119 4.206 -0.888
H 2.890 0.811 -1.458
C 0.310 1.892 -1.166
H 2.429 -3.024 -1.519
C 2.465 -1.069 -2.460
C -1.027 2.101 -0.446
C 1.392 -2.401 1.079
H -1.627 -2.641 2.539
H 0.232 -1.135 2.453
H 3.551 -1.173 -2.503
C -3.081 3.560 -0.277
H 2.044 1.000 -2.976
C 0.083 -1.705 1.527
H 2.957 -1.199 0.160
H 0.024 -0.110 -1.855
N -2.950 3.672 1.172
H -0.213 3.110 1.268
C -0.975 -2.795 1.681

Structure: C1C[C@H](CC2CCNCC2)[C@H]2O[C@H]3CCC[C@H]3[C@H]2C1

48
C17H29NO
C -0.223 -0.177 1.550
H -1.240 -2.829 4.654
H -2.684 1.067 -2.820
H 2.774 2.451 -4.738
H -3.773 0.404 -0.842
H 2.565 3.395 -1.879
C 2.626 2.532 -2.542
H -2.419 -1.127 0.492
C -0.215 -2.446 4.683
H -0.529 0.116 -2.544
C -1.930 -0.600 -0.328
H 3.651 2.167 -2.538
H -0.839 -0.431 4.207
C 2.126 2.886 -3.979
C 0.449 -3.799 2.804
H 0.187 -1.071 -0.362
C -2.156 1.384 -1.920
H -1.405 -1.828 2.266
H 1.810 0.570 -2.680
O 1.365 1.184 -0.768
H 0.018 -2.236 5.726
H 2.141 3.964 -4.131
H 0.790 0.210 1.705
N 0.661 -3.517 4.220
H 0.873 -0.742 3.953
C 0.303 2.076 -2.662
H 1.591 -2.202 1.912
H -2.712 1.338 0.179
C -0.667 1.086 -2.054
H 0.154 3.043 -2.164
H 1.156 -4.570 2.496
C -0.459 -0.289 0.046
H -1.955 -1.278 -1.185
C -0.376 -1.460 2.362
H 0.338 -2.865 0.869
C -0.127 -1.176 3.843
H 0.666 1.395 -4.675
H -0.440 1.852 -0.061
H -2.310 2.461 -1.823
C 0.669 2.330 -4.112
C -2.727 0.662 -0.678
C 1.600 1.501 -2.132
H 0.008 3.028 -4.622
H -0.907 0.578 1.954
C 0.560 -2.574 1.899
H -0.553 -4.226 2.706
C -0.061 1.003 -0.646
H 1.626 -3.238 4.359

Structure: C1C[C@H](CC2CCNCC2)[C@H]2O[C@@H]3CCC[C@H]3[C@@H]2C1